Computed conformers of OCC[C@H]1C[C@@H](/C=N/O)N[C@@H]1C(F)F (isolated molecules, atoms numbered as in the SMILES, hydrogens last, machine-learned potential, ±0.4 kJ/mol):

conformer: shape | energy above the lowest (kJ/mol)
- 1: H15-O1-C2-C3 -66°; O1-C2-C3-C4 -53°; C2-C3-C4-C5 -177°; C5-C6-C7-N8 -121°; C7-N8-O9-H25 179° | 0.00
- 2: H15-O1-C2-C3 163°; O1-C2-C3-C4 -65°; C2-C3-C4-C5 171°; C5-C6-C7-N8 -122°; C7-N8-O9-H25 179° | 0.72
- 3: H15-O1-C2-C3 177°; O1-C2-C3-C4 58°; C2-C3-C4-C5 59°; C5-C6-C7-N8 -122°; C7-N8-O9-H25 179° | 1.03
- 4: H15-O1-C2-C3 -176°; O1-C2-C3-C4 -65°; C2-C3-C4-C5 73°; C5-C6-C7-N8 119°; C7-N8-O9-H25 -180° | 3.92
- 5: H15-O1-C2-C3 -164°; O1-C2-C3-C4 76°; C2-C3-C4-C5 174°; C5-C6-C7-N8 -123°; C7-N8-O9-H25 179° | 5.55